## Enthalpies of isomers, computed (gas phase, 298.15 K)

### C8H15NO2 (±2 kJ/mol)

isomer,enthalpy above the lowest of these (kJ/mol)
CO[C@H]1CCC(=O)[C@H](CN)C1,0.0
C=CCCN(C)C(=O)CCO,14.0

### C8H16FNO (±0.9 kJ/mol)

isomer,enthalpy above the lowest of these (kJ/mol)
CCO[C@H]1CCCNC[C@@H]1F,0.0
CCO[C@H]1CCCNC[C@H]1F,7.5

### C11H12BClO3 (±1.1 kJ/mol)

isomer,enthalpy above the lowest of these (kJ/mol)
C=CO[C@H](/C=C\B(O)O)c1ccc(Cl)cc1,0.0
C=CO[C@H](/C=C/B(O)O)c1ccc(Cl)cc1,1.3

### C15H19F3O4S (±1.4 kJ/mol)

isomer,enthalpy above the lowest of these (kJ/mol)
CS(=O)(=O)[C@H]1CCO[C@H](OC(F)(F)F)[C@H]1CCc1ccccc1,0.0
CS(=O)(=O)[C@H]1CCO[C@H](OC(F)(F)F)[C@@H]1CCc1ccccc1,0.3
CS(=O)(=O)[C@H]1CCO[C@@H](OC(F)(F)F)[C@H]1CCc1ccccc1,6.7
CS(=O)(=O)[C@H]1CCO[C@@H](OC(F)(F)F)[C@@H]1CCc1ccccc1,8.0

### C5H9ClO3 (±1.7 kJ/mol)

isomer,enthalpy above the lowest of these (kJ/mol)
CCOC(=O)OCCCl,0.0
CCCOC(=O)OCCl,6.6

### C12H12 (±2 kJ/mol)

isomer,enthalpy above the lowest of these (kJ/mol)
C#Cc1cccc2c1CCCC2,0.0
C#CCc1cccc(CC=C)c1,100.4
C#CCc1cccc(C2CC2)c1,124.6
C1=C(c2ccccc2)[C@H]1C1CC1,182.9